Calculated deprotonation enthalpies (isolated molecules, 298.15 K, ±0.4 kcal/mol)

C#CC(C)C

ion formed: atom, deprotonation enthalpy (kcal/mol)
[C-]#CC(C)C: C, 380.9

Oc1ccc(Cl)[nH]1

Oc1ccc(Cl)[n-]1: N, 341.4
[O-]c1ccc(Cl)[nH]1: O, 342.2